**Conformers, calculated (isolated molecules, atoms numbered as in the SMILES, hydrogens last, machine-learned potential, ±0.1 kcal/mol)**

OCc1ccccc1Br

conformer	shape	relative energy (kcal/mol)
1	H10-O1-C2-C3 -178°; O1-C2-C3-C4 1°	0.00
2	H10-O1-C2-C3 -73°; O1-C2-C3-C4 -7°	0.07
3	H10-O1-C2-C3 -163°; O1-C2-C3-C4 -101°	1.72

OCc1ccccc1CO

conformer	shape	relative energy (kcal/mol)
1	H11-O1-C2-C3 56°; O1-C2-C3-C4 -110°; C7-C8-C9-O10 104°; C8-C9-O10-H20 61°; hydrogen bond O10-H···O1 1.95 Å	0.00
2	H11-O1-C2-C3 -60°; O1-C2-C3-C4 -97°; C7-C8-C9-O10 114°; C8-C9-O10-H20 177°; hydrogen bond O1-H···O10 1.98 Å	1.01
3	H11-O1-C2-C3 84°; O1-C2-C3-C4 140°; C7-C8-C9-O10 133°; C8-C9-O10-H20 -56°; hydrogen bond O1-H···O10 2.00 Å	1.87
4	H11-O1-C2-C3 -55°; O1-C2-C3-C4 117°; C7-C8-C9-O10 14°; C8-C9-O10-H20 -175°	2.96
5	H11-O1-C2-C3 55°; O1-C2-C3-C4 -110°; C7-C8-C9-O10 43°; C8-C9-O10-H20 65°	3.22

OCc1ccccc1Cc1ccccc1

conformer	shape	relative energy (kcal/mol)
1	H16-O1-C2-C3 -64°; O1-C2-C3-C4 -81°; C7-C8-C9-C10 115°; C8-C9-C10-C11 -44°	0.00
2	H16-O1-C2-C3 53°; O1-C2-C3-C4 -111°; C7-C8-C9-C10 -103°; C8-C9-C10-C11 48°	0.48
3	H16-O1-C2-C3 56°; O1-C2-C3-C4 -109°; C7-C8-C9-C10 56°; C8-C9-C10-C11 -105°	1.48
4	H16-O1-C2-C3 176°; O1-C2-C3-C4 -3°; C7-C8-C9-C10 -105°; C8-C9-C10-C11 25°	1.64
5	H16-O1-C2-C3 51°; O1-C2-C3-C4 -114°; C7-C8-C9-C10 -53°; C8-C9-C10-C11 -60°	1.73

OCc1ccccc1F

conformer	shape	relative energy (kcal/mol)
1	H10-O1-C2-C3 69°; O1-C2-C3-C4 15°	0.00
2	H10-O1-C2-C3 -179°; O1-C2-C3-C4 1°	0.12

Oc1ccccc1-c1ccccc1

conformer	shape	relative energy (kcal/mol)
1	H14-O1-C2-C3 -175°; C6-C7-C8-C9 -127°	0.00
2	H14-O1-C2-C3 -3°; C6-C7-C8-C9 -134°	2.06

Oc1ccccc1O

conformer	shape	relative energy (kcal/mol)
1	H9-O1-C2-C3 180°; C6-C7-O8-H14 -1°	0.00
2	H9-O1-C2-C3 144°; C6-C7-O8-H14 140°	3.42
3	H9-O1-C2-C3 -1°; C6-C7-O8-H14 1°	3.94